Enthalpies of homolysis, calculated (gas phase, 298.15 K, some bonds left out, ±2 kJ/mol)

C#COc1nnon1:

| bond | radicals formed | enthalpy of homolysis (kJ/mol) |
| --- | --- | --- |
| C-O | C#C[O] + [c]1nnon1 | 289.1 |
| C-H | [C]#COc1nnon1 + [H] | 554.0 |

C#CSC1CCCO1:

| bond | radicals formed | enthalpy of homolysis (kJ/mol) |
| --- | --- | --- |
| C-S | C#C[S] + [CH]1CCCO1 | 256.9 |
| C-H | C#CS[C]1CCCO1 + [H] | 387.4 |
| C-H | C#CSC1CC[CH]O1 + [H] | 397.4 |
| C-H | C#CSC1[CH]CCO1 + [H] | 406.5 |
| C-H | C#CSC1C[CH]CO1 + [H] | 410.7 |
| C-S | [C]#C + [S]C1CCCO1 | 453.1 |
| C-H | [C]#CSC1CCCO1 + [H] | 501.8 |

C#CSc1c(C(C)C)nc(N(C)NC(F)(F)F)c(OC)c1Cl:

| bond | radicals formed | enthalpy of homolysis (kJ/mol) |
| --- | --- | --- |
| C-O | C#CSc1c(C(C)C)nc(N(C)NC(F)(F)F)c([O])c1Cl + [CH3] | 232.8 |
| N-N | C#CSc1c(C(C)C)nc([N]C)c(OC)c1Cl + [NH]C(F)(F)F | 255.6 |
| C-N | C#CSc1c(C(C)C)nc([N]NC(F)(F)F)c(OC)c1Cl + [CH3] | 261.8 |
| C-S | C#C[S] + COc1c(Cl)[c]c(C(C)C)nc1N(C)NC(F)(F)F | 318.0 |
| C-C | C#CSc1c([CH]C)nc(N(C)NC(F)(F)F)c(OC)c1Cl + [CH3] | 321.3 |
| C-N | C#CSc1c(C(C)C)nc(N(C)[NH])c(OC)c1Cl + F[C](F)F | 338.0 |
| C-N | C#CSc1c(C(C)C)n[c]c(OC)c1Cl + C[N]NC(F)(F)F | 344.5 |
| N-H | C#CSc1c(C(C)C)nc(N(C)[N]C(F)(F)F)c(OC)c1Cl + [H] | 372.4 |
| C-H | C#CSc1c([C](C)C)nc(N(C)NC(F)(F)F)c(OC)c1Cl + [H] | 377.6 |
| C-H | C#CSc1c(C(C)C)nc(N([CH2])NC(F)(F)F)c(OC)c1Cl + [H] | 399.8 |
| C-Cl | C#CSc1[c]c(OC)c(N(C)NC(F)(F)F)nc1C(C)C + [Cl] | 400.6 |
| C-S | [C]#C + COc1c(N(C)NC(F)(F)F)nc(C(C)C)c([S])c1Cl | 409.3 |
| C-O | C#CSc1c(Cl)[c]c(N(C)NC(F)(F)F)nc1C(C)C + C[O] | 410.3 |
| C-H | C#CSc1c(C(C)C)nc(N(C)NC(F)(F)F)c(O[CH2])c1Cl + [H] | 414.2 |
| C-C | C#CSc1[c]nc(N(C)NC(F)(F)F)c(OC)c1Cl + C[CH]C | 419.6 |
| C-H | C#CSc1c(C([CH2])C)nc(N(C)NC(F)(F)F)c(OC)c1Cl + [H] | 428.3 |
| C-H | [C]#CSc1c(C(C)C)nc(N(C)NC(F)(F)F)c(OC)c1Cl + [H] | 509.6 |
| C-F | C#CSc1c(C(C)C)nc(N(C)N[C](F)F)c(OC)c1Cl + [F] | 529.7 |

C#CSc1cccc(SC2CCC3CCCC3CN2)c1:

| bond | radicals formed | enthalpy of homolysis (kJ/mol) |
| --- | --- | --- |
| C-S | C#CSc1cccc([S])c1 + [CH]1CCC2CCCC2CN1 | 265.7 |
| C-S | C#C[S] + [c]1cccc(SC2CCC3CCCC3CN2)c1 | 324.3 |
| C-H | C#CSc1cccc(S[C]2CCC3CCCC3CN2)c1 + [H] | 361.3 |
| C-S | C#CSc1c[c]ccc1 + [S]C1CCC2CCCC2CN1 | 371.6 |
| C-H | C#CSc1cccc(SC2CC[C]3CCCC3CN2)c1 + [H] | 392.8 |
| C-H | C#CSc1cccc(SC2CCC3CCC[C]3CN2)c1 + [H] | 395.9 |
| C-H | C#CSc1cccc(SC2CCC3CCCC3[CH]N2)c1 + [H] | 400.3 |
| N-H | C#CSc1cccc(SC2CCC3CCCC3C[N]2)c1 + [H] | 401.3 |
| C-H | C#CSc1cccc(SC2CCC3[CH]CCC3CN2)c1 + [H] | 406.5 |
| C-H | C#CSc1cccc(SC2C[CH]C3CCCC3CN2)c1 + [H] | 407.8 |
| C-H | C#CSc1cccc(SC2CCC3CC[CH]C3CN2)c1 + [H] | 408.3 |
| C-H | C#CSc1cccc(SC2[CH]CC3CCCC3CN2)c1 + [H] | 410.9 |
| C-H | C#CSc1cccc(SC2CCC3C[CH]CC3CN2)c1 + [H] | 416.8 |
| C-S | [C]#C + [S]c1cccc(SC2CCC3CCCC3CN2)c1 | 423.4 |
| C-H | C#CSc1[c]c(SC2CCC3CCCC3CN2)ccc1 + [H] | 465.6 |
| C-H | C#CSc1c[c]cc(SC2CCC3CCCC3CN2)c1 + [H] | 471.3 |
| C-H | C#CSc1[c]ccc(SC2CCC3CCCC3CN2)c1 + [H] | 476.6 |
| C-H | C#CSc1cc[c]c(SC2CCC3CCCC3CN2)c1 + [H] | 477.5 |
| C-H | [C]#CSc1cccc(SC2CCC3CCCC3CN2)c1 + [H] | 497.9 |

C#CSc1nnno1:

| bond | radicals formed | enthalpy of homolysis (kJ/mol) |
| --- | --- | --- |
| C-S | [C]#C + [S]c1nnno1 | 437.5 |
| C-H | [C]#CSc1nnno1 + [H] | 534.1 |

C#Cc1[nH]c(C#N)c2c1SC(Cc1ncn[nH]1)C2N(C)C:

| bond | radicals formed | enthalpy of homolysis (kJ/mol) |
| --- | --- | --- |
| C-N | C#Cc1[nH]c(C#N)c2c1SC(Cc1ncn[nH]1)[CH]2 + C[N]C | 285.0 |
| C-C | C#Cc1[nH]c(C#N)c2c1S[CH]C2N(C)C + [CH2]c1ncn[nH]1 | 314.5 |
| C-N | C#Cc1[nH]c(C#N)c2c1SC(Cc1ncn[nH]1)C2[N]C + [CH3] | 331.5 |
| C-H | C#Cc1[nH]c(C#N)c2c1SC(Cc1ncn[nH]1)[C]2N(C)C + [H] | 345.6 |
| C-H | C#Cc1[nH]c(C#N)c2c1S[C](Cc1ncn[nH]1)C2N(C)C + [H] | 376.6 |
| N-H | C#CC1=C2SC(Cc3ncn[nH]3)C(N(C)C)C2=C(C#N)[N]1 + [H] | 377.2 |
| C-H | C#Cc1[nH]c(C#N)c2c1SC([CH]c1ncn[nH]1)C2N(C)C + [H] | 382.3 |
| C-H | C#Cc1[nH]c(C#N)c2c1SC(Cc1ncn[nH]1)C2N([CH2])C + [H] | 398.5 |
| N-H | C#Cc1[nH]c(C#N)c2c1SC(CC1=NC=N[N]1)C2N(C)C + [H] | 440.9 |
| C-C | C#Cc1[nH]c(C#N)c2c1SC([CH2])C2N(C)C + [c]1ncn[nH]1 | 475.9 |
| C-H | C#Cc1[nH]c(C#N)c2c1SC(Cc1n[c]n[nH]1)C2N(C)C + [H] | 496.9 |
| C-H | [C]#Cc1[nH]c(C#N)c2c1SC(Cc1ncn[nH]1)C2N(C)C + [H] | 512.4 |
| C-C | C#Cc1[nH][c]c2c1SC(Cc1ncn[nH]1)C2N(C)C + [C]#N | 583.2 |
| C-C | [C]#C + CN(C)C1c2c([c][nH]c2C#N)SC1Cc1ncn[nH]1 | 621.8 |

C#Cc1[nH]c(F)nc1Cl:

| bond | radicals formed | enthalpy of homolysis (kJ/mol) |
| --- | --- | --- |
| N-H | C#CC1=C(Cl)N=C(F)[N]1 + [H] | 358.5 |
| C-Cl | C#Cc1[c]nc(F)[nH]1 + [Cl] | 420.5 |
| C-H | [C]#Cc1[nH]c(F)nc1Cl + [H] | 519.5 |
| C-F | C#Cc1[nH][c]nc1Cl + [F] | 539.6 |
| C-C | [C]#C + Fc1nc(Cl)[c][nH]1 | 625.8 |

C#Cc1[nH]c(OC)c(C(N)=O)c1N:

| bond | radicals formed | enthalpy of homolysis (kJ/mol) |
| --- | --- | --- |
| C-O | C#Cc1[nH]c([O])c(C(N)=O)c1N + [CH3] | 143.6 |
| N-H | C#CC1=C(N)C(C(N)=O)=C(OC)[N]1 + [H] | 285.8 |
| N-H | C#Cc1[nH]c(OC)c(C(N)=O)c1[NH] + [H] | 346.6 |
| C-N | C#Cc1[nH]c(OC)c([C]=O)c1N + [NH2] | 404.5 |
| C-H | C#Cc1[nH]c(O[CH2])c(C(N)=O)c1N + [H] | 409.2 |
| C-O | C#Cc1[nH][c]c(C(N)=O)c1N + C[O] | 430.3 |
| C-H | [C]#Cc1[nH]c(OC)c(C(N)=O)c1N + [H] | 452.6 |
| N-H | C#Cc1[nH]c(OC)c(C([NH])=O)c1N + [H] | 468.2 |
| C-N | C#Cc1[c]c(C(N)=O)c(OC)[nH]1 + [NH2] | 470.7 |
| C-C | C#Cc1[nH]c(OC)[c]c1N + N[C]=O | 473.8 |
| C-C | [C]#C + COc1[nH][c]c(N)c1C(N)=O | 581.6 |